Bonds broken and formed, computed (isolated molecules, 298.15 K, bond dissociation enthalpies in kJ/mol, from a machine-learned potential, ±2 kJ/mol):

CCOC1CNCNC1 + ClCl -> CCOC1CNCNC1Cl + Cl
Broken: C-H in CCOC1CNCNC1 401.2, Cl-Cl in ClCl 242.0
Formed: C-Cl in CCOC1CNCNC1Cl 361.0, H-Cl in Cl 431.1
ΔH = 643.2 - 792.1 = -148.9 kJ/mol